## Computed vibrations of N#C[C@]1(Cl)CCCO[C@H]2CNC[C@@]21NO, C9H14ClN3O2 (isolated molecules, harmonic)

Vibrational wavenumbers, cm⁻¹: 37, 96, 111, 118, 145, 166, 181, 194, 240, 270, 281, 315, 331, 357, 365, 381, 425, 433, 492, 512, 547, 583, 604, 727, 753, 776, 810, 835, 846, 884, 899, 942, 945, 988, 1004, 1017, 1034, 1055, 1078, 1102, 1138, 1144, 1167, 1172, 1190, 1216, 1244, 1271, 1283, 1302, 1321, 1331, 1353, 1365, 1372, 1377, 1398, 1416, 1428, 1476, 1484, 1495, 1500, 1510, 1516, 1522, 2284, 3026, 3041, 3051, 3053, 3063, 3067, 3079, 3097, 3113, 3125, 3166, 3535, 3539, 3819
Zero-point energy: 628 kJ/mol
Entropy at 298.15 K (vibrations below 60 cm^-1 counted as 60): 487.6 J/(mol K)
Rotational constants (GHz): 0.650, 0.596, 0.473